Calculated reaction thermochemistry (gas phase, 298.15 K, from a machine-learned potential, ±0.6 kcal/mol)

reaction: type, ΔH (kcal/mol), ΔG (kcal/mol)
- C#CCC(=O)NCC(C)=O + [H][H] ⇌ C#CCC(=O)NCC(C)O: hydrogenation of the C=O bond, -14.0, -4.5
- C#CCC(=O)NCC(C)=O + CO ⇌ C#CCC(=O)NCC(C)(O)OC: addition of methanol to the carbonyl group, -9.5, 4.5
- C#CCC(=O)NCC(C)C + [H][H] ⇌ C=CCC(=O)NCC(C)C: hydrogenation of the C#C bond to C=C, -39.0, -30.2
- C#CCC(=O)NCC(C)C + O ⇌ C#CCC(=O)O + CC(C)CN: hydrolysis of the C(=O)-N bond, 10.7, 9.1
- C#CCC(=O)NCC1CC1 + O ⇌ C#CCC(=O)O + NCC1CC1: hydrolysis of the C(=O)-N bond, 10.0, 8.3
- C#CCC(=O)NCC1CC1 + [H][H] ⇌ C#CCC(=O)NCCCC: opening of the three-membered ring with hydrogen, -35.6, -27.7
- C#CCC(=O)NCC=C + [H][H] ⇌ C#CCC(=O)NCCC: hydrogenation of the C=C bond, -31.1, -22.2
- C#CCC(=O)NCC=C + Br ⇌ C#CCC(=O)NCCCBr: addition of hydrogen bromide to the C=C bond, -19.0, -7.5
- C#CCC(=O)NCCC + [H][H] ⇌ C=CCC(=O)NCCC: hydrogenation of the C#C bond to C=C, -39.7, -31.1
- C#CCC(=O)NCCC + O ⇌ C#CCC(=O)O + CCCN: hydrolysis of the C(=O)-N bond, 10.2, 8.6
- C#CCC(=O)NCCCO + ClCl ⇌ C#CCC(=O)NCC(Cl)CO + Cl: chlorination of a saturated carbon, -28.5, -28.9
- C#CCC(=O)NCCCO + ClCl ⇌ C#CC(Cl)C(=O)NCCCO + Cl: chlorination of a saturated carbon, -19.3, -19.9